Vibrations, calculated (gas phase, harmonic):

CC(C)[C@H]1CC[C@H]1C(F)F, C8H14F2

Harmonic vibrations (cm^-1): 77, 94, 122, 150, 197, 224, 237, 261, 307, 361, 401, 420, 458, 562, 580, 672, 762, 893, 898, 924, 933, 953, 964, 981, 1004, 1034, 1078, 1104, 1124, 1151, 1167, 1199, 1218, 1227, 1250, 1265, 1276, 1282, 1319, 1336, 1351, 1388, 1404, 1412, 1423, 1458, 1493, 1495, 1499, 1510, 1513, 1520, 3015, 3026, 3029, 3035, 3054, 3077, 3084, 3098, 3099, 3102, 3112, 3119, 3132, 3138
Zero-point energy: 131.6 kcal/mol
Entropy at 298.15 K (vibrations below 60 cm^-1 counted as 60): 418.8 J/(mol K)
Rotational constants (GHz): 1.865, 0.993, 0.731

COc1cccc(OCC2CC2)c1, C11H14O2

Harmonic vibrations (cm^-1): 37, 55, 93, 103, 128, 207, 216, 243, 261, 288, 330, 406, 448, 465, 493, 560, 613, 630, 699, 751, 772, 782, 827, 852, 856, 864, 928, 945, 975, 978, 1009, 1048, 1055, 1077, 1082, 1090, 1107, 1136, 1177, 1183, 1199, 1202, 1208, 1227, 1242, 1294, 1298, 1325, 1372, 1379, 1449, 1472, 1476, 1499, 1506, 1517, 1518, 1524, 1532, 1641, 1658, 3001, 3022, 3050, 3090, 3146, 3151, 3156, 3178, 3189, 3215, 3227, 3230, 3233, 3246
Zero-point energy: 143.6 kcal/mol
Entropy at 298.15 K (vibrations below 60 cm^-1 counted as 60): 460.7 J/(mol K)
Rotational constants (GHz): 1.830, 0.352, 0.303

CC(=O)C/C=C/C=C/B(O)O, C7H11BO3

Harmonic vibrations (cm^-1): 28, 31, 51, 74, 89, 127, 168, 205, 236, 300, 332, 398, 423, 470, 510, 520, 556, 565, 584, 653, 776, 822, 843, 869, 896, 978, 991, 1011, 1036, 1036, 1045, 1102, 1147, 1178, 1239, 1257, 1288, 1320, 1331, 1343, 1394, 1398, 1426, 1467, 1475, 1488, 1652, 1698, 1777, 3023, 3044, 3114, 3115, 3119, 3142, 3147, 3153, 3165, 3861, 3897
Zero-point energy: 110.6 kcal/mol
Entropy at 298.15 K (vibrations below 60 cm^-1 counted as 60): 473.5 J/(mol K)
Rotational constants (GHz): 3.200, 0.301, 0.290

CC(=O)C/C=C/C=C\B(O)O, C7H11BO3

Harmonic vibrations (cm^-1): 27, 33, 41, 83, 114, 118, 160, 214, 249, 288, 355, 384, 425, 467, 492, 513, 577, 595, 653, 676, 765, 786, 815, 855, 884, 964, 994, 1014, 1036, 1039, 1046, 1093, 1130, 1184, 1213, 1256, 1303, 1319, 1330, 1366, 1398, 1423, 1449, 1469, 1475, 1486, 1637, 1700, 1779, 3005, 3043, 3076, 3112, 3114, 3137, 3164, 3167, 3195, 3850, 3897
Zero-point energy: 110.7 kcal/mol
Entropy at 298.15 K (vibrations below 60 cm^-1 counted as 60): 469.7 J/(mol K)
Rotational constants (GHz): 2.977, 0.346, 0.322